# Calculated bond strengths of C=Cc1cccc(-c2ccc(OC)cc2)c1 (gas phase, 298.15 K, ±3 kJ/mol)

{"bond": "C-O", "radicals_formed": "C=Cc1cccc(-c2ccc([O])cc2)c1 + [CH3]", "bond_dissociation_enthalpy_kj_per_mol": 264}
{"bond": "C-H", "radicals_formed": "[CH2]Oc1ccc(-c2cccc(C=C)c2)cc1 + [H]", "bond_dissociation_enthalpy_kj_per_mol": 408}
{"bond": "C-O", "radicals_formed": "C=Cc1cccc(-c2cc[c]cc2)c1 + C[O]", "bond_dissociation_enthalpy_kj_per_mol": 427}
{"bond": "C-H", "radicals_formed": "C=[C]c1cccc(-c2ccc(OC)cc2)c1 + [H]", "bond_dissociation_enthalpy_kj_per_mol": 433}
{"bond": "C-H", "radicals_formed": "[CH]=Cc1cccc(-c2ccc(OC)cc2)c1 + [H]", "bond_dissociation_enthalpy_kj_per_mol": 464}
{"bond": "C-H", "radicals_formed": "C=Cc1[c]c(-c2ccc(OC)cc2)ccc1 + [H]", "bond_dissociation_enthalpy_kj_per_mol": 468}
{"bond": "C-H", "radicals_formed": "C=Cc1cccc(-c2[c]cc(OC)cc2)c1 + [H]", "bond_dissociation_enthalpy_kj_per_mol": 470}
{"bond": "C-H", "radicals_formed": "C=Cc1cccc(-c2c[c]c(OC)cc2)c1 + [H]", "bond_dissociation_enthalpy_kj_per_mol": 470}
{"bond": "C-H", "radicals_formed": "C=Cc1c[c]cc(-c2ccc(OC)cc2)c1 + [H]", "bond_dissociation_enthalpy_kj_per_mol": 471}
{"bond": "C-H", "radicals_formed": "C=Cc1cc[c]c(-c2ccc(OC)cc2)c1 + [H]", "bond_dissociation_enthalpy_kj_per_mol": 472}
{"bond": "C-H", "radicals_formed": "C=Cc1[c]ccc(-c2ccc(OC)cc2)c1 + [H]", "bond_dissociation_enthalpy_kj_per_mol": 474}
{"bond": "C-C", "radicals_formed": "[CH]=C + COc1ccc(-c2c[c]ccc2)cc1", "bond_dissociation_enthalpy_kj_per_mol": 484}
{"bond": "C-C", "radicals_formed": "C=Cc1c[c]ccc1 + COc1cc[c]cc1", "bond_dissociation_enthalpy_kj_per_mol": 498}